**Bond dissociation enthalpies, computed (isolated molecules, 298.15 K, from a machine-learned potential, ±0.02 eV)**

**Oc1cccc2cc[nH]c12**

| bond | radicals formed | bond dissociation enthalpy (eV) |
| --- | --- | --- |
| O-H | [O]c1cccc2cc[nH]c12 + [H] (hydrogen atom) | 3.461 |
| N-H | Oc1cccc2c1[N]C=C2 + [H] (hydrogen atom) | 3.814 |
| C-O | [OH] (hydroxyl radical) + [c]1cccc2cc[nH]c12 | 4.858 |
| C-H | Oc1c[c]cc2cc[nH]c12 + [H] (hydrogen atom) | 4.899 |
| C-H | Oc1[c]ccc2cc[nH]c12 + [H] (hydrogen atom) | 4.935 |
| C-H | Oc1cc[c]c2cc[nH]c12 + [H] (hydrogen atom) | 4.941 |
| C-H | Oc1cccc2c[c][nH]c12 + [H] (hydrogen atom) | 5.169 |
| C-H | Oc1cccc2[c]c[nH]c12 + [H] (hydrogen atom) | 5.202 |

**CSCCCCCS**

| bond | radicals formed | bond dissociation enthalpy (eV) |
| --- | --- | --- |
| C-S | C[S] + [CH2]CCCCS | 3.151 |
| C-S | [CH3] (methyl radical) + [S]CCCCCS | 3.167 |
| C-S | [CH2]CCCCSC + [SH] (sulfanyl radical) | 3.240 |
| C-C | [CH2]SC + [CH2]CCCS | 3.526 |
| C-C | [CH2]CCCSC + [CH2]S | 3.606 |
| S-H | CSCCCCC[S] + [H] (hydrogen atom) | 3.764 |
| C-C | [CH2]CSC + [CH2]CCS | 3.811 |
| C-C | [CH2]CCSC + [CH2]CS | 3.819 |
| C-H | CS[CH]CCCCS + [H] (hydrogen atom) | 4.026 |
| C-H | CSCCCC[CH]S + [H] (hydrogen atom) | 4.037 |
| C-H | [CH2]SCCCCCS + [H] (hydrogen atom) | 4.045 |
| C-H | CSCC[CH]CCS + [H] (hydrogen atom) | 4.200 |
| C-H | CSC[CH]CCCS + [H] (hydrogen atom) | 4.220 |
| C-H | CSCCC[CH]CS + [H] (hydrogen atom) | 4.222 |

**N#Cc1nc(OC(F)(F)F)nnc1CCC(N)=O**

| bond | radicals formed | bond dissociation enthalpy (eV) |
| --- | --- | --- |
| C-C | [CH2]c1nnc(OC(F)(F)F)nc1C#N + [CH2]C(N)=O | 3.412 |
| C-O | N#Cc1nc([O])nnc1CCC(N)=O + F[C](F)F | 3.718 |
| C-C | [CH2]Cc1nnc(OC(F)(F)F)nc1C#N + N[C]=O | 3.902 |
| C-H | N#Cc1nc(OC(F)(F)F)nnc1[CH]CC(N)=O + [H] (hydrogen atom) | 3.927 |
| C-H | N#Cc1nc(OC(F)(F)F)nnc1C[CH]C(N)=O + [H] (hydrogen atom) | 4.184 |
| C-N | N#Cc1nc(OC(F)(F)F)nnc1CC[C]=O + [NH2] (amino radical) | 4.381 |
| C-C | N#Cc1[c]nnc(OC(F)(F)F)n1 + [CH2]CC(N)=O | 4.715 |
| C-O | N#Cc1n[c]nnc1CCC(N)=O + [O]C(F)(F)F | 4.806 |
| N-H | N#Cc1nc(OC(F)(F)F)nnc1CCC([NH])=O + [H] (hydrogen atom) | 4.920 |
| C-C | [C]#N + NC(=O)CCc1[c]nc(OC(F)(F)F)nn1 | 5.264 |
| C-F | N#Cc1nc(O[C](F)F)nnc1CCC(N)=O + [F] (fluorine atom) | 5.479 |

**O=C(S)CCCl**

| bond | radicals formed | bond dissociation enthalpy (eV) |
| --- | --- | --- |
| C-S | O=[C]CCCl + [SH] (sulfanyl radical) | 3.229 |
| C-C | O=[C]S + [CH2]CCl | 3.474 |
| C-C | [CH2]C(=O)S + [CH2]Cl | 3.602 |
| C-Cl | [CH2]CC(=O)S + [Cl] (chlorine atom) | 3.642 |
| S-H | O=C([S])CCCl + [H] (hydrogen atom) | 3.859 |
| C-H | O=C(S)[CH]CCl + [H] (hydrogen atom) | 4.072 |
| C-H | O=C(S)C[CH]Cl + [H] (hydrogen atom) | 4.237 |